Relaxed molecules, computed positions (Å). Atoms in the order of the SMILES, hydrogens last

N1: at (2.749, 0.648, 1.896)
C2: at (1.626, 0.882, 1.751)
C3: at (0.210, 1.154, 1.500)
C4: at (-0.127, 1.069, 0.010)
C5: at (0.278, -0.266, -0.627)
C6: at (-0.103, -0.212, -2.083)
O7: at (-0.946, -0.918, -2.587)
C8: at (-0.347, -1.475, 0.056)
O9: at (-1.752, -1.358, 0.168)
H10: at (-0.026, 2.145, 1.883)
H11: at (-0.385, 0.437, 2.064)
H12: at (0.365, 1.886, -0.520)
H13: at (-1.203, 1.203, -0.093)
H14: at (1.370, -0.354, -0.580)
H15: at (0.419, 0.549, -2.690)
H16: at (-0.071, -2.380, -0.490)
H17: at (0.040, -1.574, 1.069)
H18: at (-2.098, -1.435, -0.726)

Bonds of each atom but hydrogen, with their lengths:
N1: C2 1.156
C2: N1 1.156, C3 1.464
C3: C2 1.464, C4 1.530, H10 1.088, H11 1.089
C4: C3 1.530, C5 1.534, H12 1.091, H13 1.089
C5: C4 1.534, C6 1.506, C8 1.523, H14 1.097
C6: C5 1.506, O7 1.210, H15 1.105
O7: C6 1.210
C8: C5 1.523, O9 1.414, H16 1.092, H17 1.089
O9: C8 1.414, H18 0.962

Double bond: C6=O7
Triple bond: N1#C2

SMILES: N#CCC[C@H](C=O)CO

---

C1: at (-0.097, 0.555, -1.883)
C2: at (-0.472, 0.489, -0.415)
N3: at (0.081, 1.554, 0.417)
N4: at (1.282, 1.800, 0.210)
N5: at (2.356, 2.141, 0.120)
S6: at (0.042, -1.118, 0.233)
C7: at (-0.528, -1.098, 1.902)
O8: at (1.478, -1.120, 0.246)
O9: at (-0.680, -2.126, -0.487)
H10: at (-0.428, 1.509, -2.291)
H11: at (-0.576, -0.254, -2.427)
H12: at (0.981, 0.466, -2.009)
H13: at (-1.551, 0.536, -0.277)
H14: at (-1.614, -1.056, 1.906)
H15: at (-0.091, -0.247, 2.416)
H16: at (-0.183, -2.033, 2.339)

Bonds of each atom but hydrogen, with their lengths:
C1: C2 1.517, H10 1.089, H11 1.086, H12 1.089
C2: C1 1.517, N3 1.460, S6 1.807, H13 1.089
N3: C2 1.460, N4 1.243
N4: N3 1.243, N5 1.130
N5: N4 1.130
S6: C2 1.807, C7 1.764, O8 1.436, O9 1.434
C7: S6 1.764, H14 1.087, H15 1.086, H16 1.088
O8: S6 1.436
O9: S6 1.434

Double bonds: N3=N4, N4=N5, S6=O8, S6=O9

SMILES: C[C@H](N=[N+]=[N-])S(C)(=O)=O

---

N1: at (1.480, -0.463, -0.431)
C2: at (0.246, -0.450, 0.343)
C3: at (-0.726, 0.600, -0.204)
C4: at (-1.141, 0.314, -1.641)
O5: at (-0.096, 0.500, -2.569)
C6: at (0.493, -0.190, 1.817)
O7: at (1.513, 0.250, 2.277)
O8: at (-0.584, -0.488, 2.568)
H9: at (2.040, -1.267, -0.176)
H10: at (2.033, 0.348, -0.176)
H11: at (-0.229, -1.430, 0.255)
H12: at (-1.613, 0.619, 0.429)
H13: at (-0.256, 1.585, -0.154)
H14: at (-1.940, 0.997, -1.927)
H15: at (-1.543, -0.706, -1.700)
H16: at (0.674, 0.051, -2.192)
H17: at (-0.353, -0.269, 3.480)

Bonds of each atom but hydrogen, with their lengths:
N1: C2 1.457, H9 1.012, H10 1.014
C2: N1 1.457, C3 1.532, C6 1.517, H11 1.093
C3: C2 1.532, C4 1.523, H12 1.090, H13 1.093
C4: C3 1.523, O5 1.410, H14 1.089, H15 1.098
O5: C4 1.410, H16 0.968
C6: C2 1.517, O7 1.202, O8 1.346
O7: C6 1.202
O8: C6 1.346, H17 0.966

Double bond: C6=O7

SMILES: N[C@H](CCO)C(=O)O